**Enthalpies of isomers of C10H7NOS (computed, isolated molecules, 298.15 K, ±0.6 kcal/mol)**

isomer                     relative enthalpy (kcal/mol)
O=Cc1ncccc1-c1cccs1        0.0
N#CCc1ccc(-c2ccco2)s1      9.7
N#Cc1ccc(C(=C=O)CS)cc1     10.2
C=C/C=C(\C#N)C(=O)c1cccs1  18.3
C=C/C=C(/C(=O)C#N)c1cccs1  26.2